**Reaction enthalpies from bond strengths (calculated, isolated molecules, 298.15 K, bond dissociation enthalpies in kcal/mol, ±0.6 kcal/mol)**

OCOCC(F)(F)F + hydrogen bromide (Br) → FC(F)(F)CBr + OCO; broken C-O in OCOCC(F)(F)F 84.4, Br-H in hydrogen bromide (Br) 87.2; formed C-Br in FC(F)(F)CBr 68.9, O-H in OCO 105.0; ΔH 171.6 - 173.9 = -2.3 kcal/mol

COC(=O)CCCCc1ccccc1 + chlorine (ClCl) → chlorobenzene (Clc1ccccc1) + COC(=O)CCCCCl; broken C-C in COC(=O)CCCCc1ccccc1 102.5, Cl-Cl in chlorine (ClCl) 57.8; formed C-Cl in chlorobenzene (Clc1ccccc1) 96.9, C-Cl in COC(=O)CCCCCl 85.4; ΔH 160.3 - 182.3 = -22.0 kcal/mol